## Reaction energies (computed, gas phase, 298.15 K, machine-learned potential, ±0.6 kcal/mol)

reaction: type, heat of reaction (kcal/mol)
- O=[N+]([O-])CC=CCCO = C=CC=CC[N+](=O)[O-] + O: loss of water, 6.1
- O=[N+]([O-])CC=CCCO + C = CC=CCCO + C[N+](=O)[O-]: exchange of groups with methane, 3.5
- O=[N+]([O-])CC=CCCl + 3 [H][H] = NCC=CCCl + 2 O: reduction of the nitro group with hydrogen, -104.4
- O=[N+]([O-])CC=CCCl + Br = O=[N+]([O-])CC(Br)CCCl: addition of hydrogen bromide to the C=C bond, -17.6
- O=[N+]([O-])CC=CCS + [H][H] = O=[N+]([O-])CCCCS: hydrogenation of the C=C bond, -30.1
- O=[N+]([O-])CC=CCS + Br = O=[N+]([O-])CCC(Br)CS: addition of hydrogen bromide to the C=C bond, -18.6